Reaction enthalpies from bond strengths (computed, gas phase, 298.15 K, bond dissociation enthalpies in kcal/mol, machine-learned potential, ±0.5 kcal/mol)

O=C(CF)OCO + ClCl -> Cl + O=C(OCO)C(F)Cl; broken H-C in O=C(CF)OCO 93.4, Cl-Cl in ClCl 57.8; formed H-Cl in Cl 103.0, C-Cl in O=C(OCO)C(F)Cl 74.9; ΔH 151.2 - 177.9 = -26.7 kcal/mol

O=C(CO)OCC(F)(F)F + F -> FF + O=C(CO)OCC(F)F; broken F-C in O=C(CO)OCC(F)(F)F 126.6, F-H in F 136.3; formed F-F in FF 38.3, C-H in O=C(CO)OCC(F)F 102.3; ΔH 262.9 - 140.6 = 122.3 kcal/mol